Calculated bond strengths of CBc1ccc([N+](=O)[O-])cc1 (isolated molecules, 298.15 K, some bonds left out, machine-learned potential, ±2 kJ/mol)

bond  radicals formed                     bond dissociation enthalpy (kJ/mol)
C-B   [CH3] + [BH]c1ccc([N+](=O)[O-])cc1  444
C-B   [BH]C + O=[N+]([O-])c1cc[c]cc1      496
C-H   [CH2]Bc1ccc([N+](=O)[O-])cc1 + [H]  397